Deprotonation enthalpies of CC(CCS(C)(=O)=O)OO, calculated (isolated molecules, 298.15 K, from a machine-learned potential, ±0.5 kcal/mol)

ion formed,atom,deprotonation enthalpy (kcal/mol)
CC(CCS(C)(=O)=O)O[O-],O,354.4
CC(C[CH-]S(C)(=O)=O)OO,C,358.7
[CH2-]S(=O)(=O)CCC(C)OO,C,362.4